# Electron affinities of radicals (computed, gas phase, 298.15 K, ±3 kJ/mol)

| radical | anion | electron affinity (kJ/mol) |
| --- | --- | --- |
| CC=C([N]N)C1CN1 | CC=C([N-]N)C1CN1 | 100.6 |
| CC=C(N[NH])C1CN1 | CC=C(N[NH-])C1CN1 | 60.2 |
| CC=C(NN)C1C[N]1 | CC=C(NN)C1C[N-]1 | 136.2 |
| CC=C(C1=N[N]C(C(C)(C)C(=O)O)=N1)C(CO)(OC)C(C)=O | CC=C(c1n[n-]c(C(C)(C)C(=O)O)n1)C(CO)(OC)C(C)=O | 382.3 |
| CC=C(c1n[nH]c(C(C)(C)C([O])=O)n1)C(CO)(OC)C(C)=O | CC=C(c1n[nH]c(C(C)(C)C(=O)[O-])n1)C(CO)(OC)C(C)=O | 432.1 |
| [CH2]C(=O)C(CO)(OC)C(=CC)c1n[nH]c(C(C)(C)C(=O)O)n1 | [CH2-]C(=O)C(CO)(OC)C(=CC)c1n[nH]c(C(C)(C)C(=O)O)n1 | 215.6 |
| CC=CC(=NOC[N]C(C)=O)c1nnon1 | CC=CC(=NOC[N-]C(C)=O)c1nnon1 | 320.5 |
| [CH2]C(=O)NCON=C(C=CC)c1nnon1 | [CH2-]C(=O)NCON=C(C=CC)c1nnon1 | 202.2 |